Calculated conformers (gas phase, atoms numbered as in the SMILES, hydrogens last, from a machine-learned potential, ±0.1 kcal/mol)

**C[C@H](CNO)c1ccccc1CCc1cnc2ccccc2c1**

| conformer | shape | energy above the lowest (kcal/mol) |
| --- | --- | --- |
| 1 | C1-C2-C3-N4 67°; C2-C3-N4-O5 75°; C3-N4-O5-H31 -116°; C1-C2-C6-C7 24°; C10-C11-C12-C13 -81° | 0.00 |
| 2 | C1-C2-C3-N4 174°; C2-C3-N4-O5 -60°; C3-N4-O5-H31 -124°; C1-C2-C6-C7 50°; C10-C11-C12-C13 -80° | 0.97 |
| 3 | C1-C2-C3-N4 64°; C2-C3-N4-O5 73°; C3-N4-O5-H31 -121°; C1-C2-C6-C7 27°; C10-C11-C12-C13 -81° | 1.43 |
| 4 | C1-C2-C3-N4 65°; C2-C3-N4-O5 -172°; C3-N4-O5-H31 -124°; C1-C2-C6-C7 30°; C10-C11-C12-C13 -79° | 2.66 |
| 5 | C1-C2-C3-N4 -66°; C2-C3-N4-O5 -174°; C3-N4-O5-H31 -125°; C1-C2-C6-C7 32°; C10-C11-C12-C13 -93° | 4.56 |

**C[C@H](CNO)c1cccnc1C#C[C@H]1CCCc2ncnnc21**

| conformer | shape | energy above the lowest (kcal/mol) |
| --- | --- | --- |
| 1 | C1-C2-C3-N4 54°; C2-C3-N4-O5 178°; C3-N4-O5-H31 102°; C1-C2-C6-C7 -118°; hydrogen bond O5-H···N21 2.01 Å | 0.00 |
| 2 | C1-C2-C3-N4 150°; C2-C3-N4-O5 79°; C3-N4-O5-H31 -143°; C1-C2-C6-C7 48°; hydrogen bond O5-H···N22 2.07 Å | 1.03 |
| 3 | C1-C2-C3-N4 -178°; C2-C3-N4-O5 -72°; C3-N4-O5-H31 130°; C1-C2-C6-C7 -116° | 2.16 |
| 4 | C1-C2-C3-N4 179°; C2-C3-N4-O5 -53°; C3-N4-O5-H31 -126°; C1-C2-C6-C7 -119° | 2.48 |
| 5 | C1-C2-C3-N4 -80°; C2-C3-N4-O5 58°; C3-N4-O5-H31 126°; C1-C2-C6-C7 36° | 2.99 |

**C[C@H](CNO)c1nc(F)c(C(=O)O)o1**

| conformer | shape | energy above the lowest (kcal/mol) |
| --- | --- | --- |
| 1 | C1-C2-C3-N4 171°; C2-C3-N4-O5 79°; C3-N4-O5-H22 -122°; C1-C2-C6-N7 -124°; C8-C10-C11-O12 179° | 0.00 |
| 2 | C1-C2-C3-N4 170°; C2-C3-N4-O5 80°; C3-N4-O5-H22 -126°; C1-C2-C6-N7 43°; C8-C10-C11-O12 178° | 0.07 |
| 3 | C1-C2-C3-N4 -59°; C2-C3-N4-O5 177°; C3-N4-O5-H22 -127°; C1-C2-C6-N7 114°; C8-C10-C11-O12 180°; hydrogen bond N4-H···N7 2.29 Å | 0.83 |
| 4 | C1-C2-C3-N4 63°; C2-C3-N4-O5 76°; C3-N4-O5-H22 -132°; C1-C2-C6-N7 102°; C8-C10-C11-O12 0° | 0.83 |
| 5 | C1-C2-C3-N4 170°; C2-C3-N4-O5 -58°; C3-N4-O5-H22 -125°; C1-C2-C6-N7 -133°; C8-C10-C11-O12 -179° | 0.85 |

**C[C@H](CNOC#N)c1ncncc1CCO**

| conformer | shape | energy above the lowest (kcal/mol) |
| --- | --- | --- |
| 1 | C1-C2-C3-N4 157°; C2-C3-N4-O5 -85°; C3-N4-O5-C6 107°; C1-C2-C8-N9 55°; C12-C13-C14-C15 -106°; hydrogen bond O16-H···N7 2.19 Å | 0.00 |
| 2 | C1-C2-C3-N4 72°; C2-C3-N4-O5 80°; C3-N4-O5-C6 -98°; C1-C2-C8-N9 59°; C12-C13-C14-C15 -97°; hydrogen bond O16-H···N7 2.26 Å | 0.73 |
| 3 | C1-C2-C3-N4 -57°; C2-C3-N4-O5 76°; C3-N4-O5-C6 102°; C1-C2-C8-N9 63°; C12-C13-C14-C15 -89°; hydrogen bond N4-H···N9 2.12 Å | 2.93 |
| 4 | C1-C2-C3-N4 63°; C2-C3-N4-O5 -179°; C3-N4-O5-C6 -104°; C1-C2-C8-N9 53°; C12-C13-C14-C15 -90° | 3.92 |
| 5 | C1-C2-C3-N4 -57°; C2-C3-N4-O5 75°; C3-N4-O5-C6 116°; C1-C2-C8-N9 67°; C12-C13-C14-C15 -100°; hydrogen bond N4-H···N9 2.11 Å | 3.95 |